**Computed reaction enthalpies from bond strengths (gas phase, 298.15 K, bond dissociation enthalpies in kJ/mol, machine-learned potential, ±2 kJ/mol)**

COC(C)CCC(C)=O + ammonia, N → CC(=O)CN + COC(C)C
Broken: C-C in COC(C)CCC(C)=O 361, N-H in ammonia, N 449
Formed: C-N in CC(=O)CN 338, C-H in COC(C)C 430
ΔH = 810 - 768 = 42 kJ/mol